Vibrations of N[C@@H]1CCN[C@@H]2[C@@H](CSC[C@@H]2NC[C@@H]2C[C@@H]3CNCN[C@H]3C2)C1, C17H33N5S, calculated (gas phase, harmonic)

Frequencies (harmonic, cm-1): 9, 20, 35, 38, 70, 97, 108, 141, 163, 176, 187, 202, 209, 211, 224, 240, 269, 304, 330, 346, 349, 362, 366, 381, 402, 436, 443, 457, 469, 506, 519, 539, 556, 591, 623, 626, 644, 668, 719, 751, 777, 802, 804, 812, 822, 839, 854, 855, 873, 892, 907, 918, 920, 928, 934, 948, 950, 970, 989, 995, 1011, 1012, 1037, 1055, 1057, 1071, 1079, 1089, 1102, 1106, 1128, 1132, 1143, 1152, 1158, 1161, 1167, 1176, 1180, 1192, 1195, 1210, 1219, 1227, 1237, 1240, 1259, 1263, 1274, 1281, 1287, 1291, 1296, 1310, 1319, 1321, 1329, 1332, 1344, 1345, 1352, 1357, 1364, 1368, 1377, 1378, 1386, 1396, 1402, 1409, 1412, 1414, 1422, 1426, 1463, 1479, 1487, 1490, 1494, 1495, 1496, 1501, 1502, 1506, 1507, 1508, 1513, 1515, 1656, 2882, 2912, 2960, 2995, 2998, 3005, 3010, 3022, 3023, 3027, 3034, 3040, 3043, 3047, 3056, 3059, 3065, 3067, 3069, 3077, 3088, 3089, 3093, 3098, 3102, 3108, 3121, 3478, 3483, 3500, 3511, 3545, 3563
Zero-point energy: 1343 kJ/mol
Entropy at 298.15 K (vibrations below 60 cm^-1 counted as 60): 635.0 J/(mol K)
Rotational constants (GHz): 0.404, 0.111, 0.097